Distorted molecules: calculated positions (Å), displacements from the relaxed shape (Å), forces (eV/Å, ±0.009) and work on the way back, half of force times distance (eV); atoms in the order of the SMILES, hydrogens last

C=C(C)[C@H]1C[C@H]1/C=C\CC(C)=O

28
positions, displacements, forces, work
C 3.334 0.110 0.587 -0.017 0.013 -0.001 1.880 -1.267 0.256 0.024
C 2.289 0.655 0.045 0.041 0.040 0.002 -2.791 0.453 -1.270 0.049
C 1.565 1.847 0.573 0.002 0.023 -0.034 0.571 -0.206 2.106 0.038
C 1.557 0.094 -1.121 -0.040 0.054 0.042 1.151 -2.224 -0.468 0.093
C 1.741 -1.388 -1.556 0.023 0.010 -0.015 -0.582 1.157 1.379 0.011
C 0.403 -0.870 -1.009 0.009 0.018 0.004 -0.110 -0.249 -0.560 0.004
C -0.032 -1.299 0.318 0.003 -0.013 -0.017 -1.201 0.164 0.410 0.006
C -1.311 -1.371 0.757 -0.006 0.000 0.006 0.402 0.156 -1.760 0.006
C -2.535 -1.054 -0.150 -0.035 -0.003 -0.036 2.041 0.835 1.613 0.066
C -2.620 0.439 -0.302 -0.001 -0.011 0.016 0.328 0.921 -2.172 0.023
C -2.996 1.293 0.859 0.016 0.028 -0.027 0.544 -2.101 1.804 0.049
O -2.360 0.956 -1.395 0.027 -0.006 -0.003 -0.262 -0.572 1.245 0.004
H 3.798 0.524 1.442 0.004 -0.013 -0.028 0.301 0.479 0.760 0.013
H 3.843 -0.763 0.181 0.005 0.006 0.019 -0.339 0.140 -0.061 0.001
H 1.483 2.626 -0.158 -0.015 0.012 -0.016 0.050 0.500 -0.276 -0.005
H 2.094 2.170 1.501 0.007 -0.041 0.023 -0.351 0.315 -0.783 0.017
H 0.555 1.580 0.912 0.017 0.005 0.019 0.119 -0.076 -0.341 0.002
H 1.472 0.726 -1.964 -0.015 -0.016 0.017 -0.124 0.826 -0.596 0.011
H 1.823 -1.614 -2.589 0.048 0.038 -0.002 -0.071 -0.047 -0.676 0.002
H 2.291 -2.054 -0.899 0.012 -0.011 -0.019 -0.053 0.226 -0.030 0.001
H -0.398 -0.729 -1.737 -0.007 -0.003 -0.001 0.305 0.065 0.225 0.001
H 0.739 -1.496 1.029 -0.015 0.021 -0.013 0.483 -0.217 0.375 0.008
H -1.489 -1.685 1.760 0.005 -0.026 -0.017 -0.194 -0.079 0.518 0.004
H -2.449 -1.500 -1.102 -0.030 0.012 -0.006 0.083 -0.462 -1.027 0.001
H -3.370 -1.410 0.364 0.038 0.008 -0.003 -1.566 -0.625 0.646 0.033
H -4.011 1.061 1.165 0.027 0.042 -0.002 -0.256 -0.054 0.009 0.005
H -2.918 2.313 0.653 0.021 -0.011 -0.006 0.275 1.429 -0.391 0.004
H -2.353 0.991 1.744 0.021 -0.024 0.010 -0.635 0.514 -0.933 0.018

Sum of the work: 0.490 eV. Energy above the relaxed shape: 0.495 eV

O[C@H](c1ccccc1)C1CC1

23
positions, displacements, forces, work
O 0.484 0.912 -2.045 0.001 -0.010 0.061 0.751 -0.116 -3.956 0.120
C -0.248 0.163 -1.164 -0.011 -0.029 -0.043 2.876 1.545 2.737 0.097
C 0.076 0.765 0.193 0.010 -0.024 -0.036 -0.537 0.027 1.696 0.034
C 1.320 1.297 0.569 0.004 -0.038 0.062 0.012 -1.754 -6.124 0.156
C 1.599 1.747 1.755 0.001 -0.081 -0.021 0.111 1.869 4.199 0.120
C 0.643 1.751 2.780 0.007 -0.025 0.001 -1.866 -0.916 -0.557 -0.005
C -0.661 1.232 2.529 -0.046 -0.003 0.024 2.861 0.003 -1.624 0.085
C -0.865 0.720 1.209 0.033 -0.027 -0.026 -2.310 -0.061 1.035 0.051
C 0.139 -1.207 -1.154 0.014 0.062 0.016 -0.462 -5.003 -0.893 0.165
C -0.535 -2.113 -2.265 -0.011 0.018 -0.044 1.062 -0.372 2.816 0.071
C -0.897 -2.278 -0.741 -0.004 0.012 0.030 1.521 0.805 -1.993 0.028
H 0.514 0.423 -2.936 0.047 0.026 -0.026 -0.087 1.118 2.075 0.014
H -1.253 0.234 -1.263 0.063 -0.047 0.042 -3.341 0.354 -0.771 0.130
H 2.056 1.333 -0.265 0.001 -0.054 0.014 -0.396 0.114 0.865 -0.003
H 2.514 2.256 1.951 -0.055 0.000 -0.031 0.700 -0.028 0.082 0.021
H 0.881 2.126 3.743 0.025 -0.037 -0.021 0.219 0.346 0.658 0.011
H -1.384 1.166 3.309 -0.013 -0.034 0.033 -0.494 0.013 0.182 -0.006
H -1.902 0.319 1.024 -0.026 -0.018 0.002 1.205 0.331 -0.075 0.019
H 1.158 -1.516 -0.895 0.000 -0.035 0.032 -0.326 0.612 -0.145 0.013
H -1.264 -1.610 -2.847 -0.010 0.056 0.022 -0.493 0.140 -0.590 0.000
H 0.018 -2.963 -2.684 -0.050 -0.057 -0.001 -0.247 0.726 -0.023 0.015
H -0.495 -3.156 -0.258 0.055 0.015 -0.007 -0.164 0.062 0.036 0.004
H -1.869 -1.956 -0.467 -0.004 -0.024 -0.005 -0.593 0.187 0.366 0.002

Sum of the work: 1.142 eV. Energy above the relaxed shape: 1.116 eV

N#CCCC([SiH3])=C=O

15
positions, displacements, forces, work
N 2.458 -1.446 -1.386 -0.067 -0.029 -0.030 2.653 -2.103 0.585 0.067
C 1.592 -0.738 -1.536 -0.011 -0.001 -0.026 -2.933 2.486 -1.218 -0.031
C 0.438 0.171 -1.734 -0.010 0.022 -0.080 0.835 -0.683 2.237 0.101
C 0.291 0.986 -0.374 0.028 -0.037 0.032 -0.823 3.077 -4.198 0.136
C 0.041 0.223 0.762 0.078 0.014 -0.075 -2.098 -3.909 5.315 0.308
Si -1.710 -0.501 1.254 -0.003 -0.015 0.048 0.511 1.393 -2.599 0.074
C 0.899 -0.095 1.745 -0.013 -0.028 0.040 -3.445 2.038 -5.452 0.115
O 1.681 -0.228 2.527 -0.038 0.088 0.027 3.370 -1.157 4.050 0.060
H 0.514 0.769 -2.614 -0.080 -0.002 -0.077 0.359 0.533 -0.415 -0.001
H -0.417 -0.475 -1.848 0.019 -0.010 -0.025 -0.482 -0.118 0.018 0.004
H -0.585 1.691 -0.576 -0.023 -0.019 0.018 0.937 -0.766 0.316 0.001
H 1.125 1.659 -0.202 -0.030 0.028 0.059 0.379 -0.042 -0.416 0.019
H -2.713 0.608 1.262 -0.023 -0.002 -0.058 0.321 -0.105 0.343 0.014
H -2.220 -1.325 0.118 -0.069 0.046 0.009 0.223 -0.069 0.227 0.008
H -1.694 -1.279 2.428 -0.059 -0.035 -0.039 0.193 -0.575 1.205 0.019

Sum of the work: 0.894 eV. Energy above the relaxed shape: 0.879 eV

c1ccc(C2=NCCO2)cc1

20
positions, displacements, forces, work
C -0.315 1.246 -3.058 0.124 0.001 0.005 -5.643 1.352 -4.567 0.361
C -1.425 0.910 -2.289 0.100 -0.006 -0.029 -1.629 0.725 -0.664 0.074
C -1.200 0.459 -0.990 0.120 0.064 -0.003 -8.814 -0.201 0.495 0.536
C -0.050 0.214 -0.484 -0.029 0.014 0.035 7.208 -1.394 1.072 0.096
C 0.236 -0.506 0.935 0.018 -0.153 0.116 -2.927 5.871 -10.425 1.080
N 1.344 -0.492 1.359 -0.014 0.097 0.027 6.040 -2.290 4.160 0.097
C 1.114 -1.171 2.706 0.010 0.010 0.058 0.990 -0.571 -0.780 0.021
C -0.393 -0.960 2.886 0.018 0.071 0.035 -1.508 -2.897 -0.140 0.119
O -0.875 -0.578 1.485 0.019 0.061 -0.066 -2.939 -2.439 5.259 0.276
C 1.026 0.562 -1.368 -0.043 0.031 -0.042 4.800 -1.542 3.237 0.195
C 0.919 1.009 -2.669 0.061 -0.043 -0.076 -1.629 -1.203 4.989 0.213
H -0.601 1.693 -4.123 0.000 0.042 -0.071 1.020 -1.059 2.219 0.101
H -2.511 1.014 -2.713 0.020 -0.051 -0.089 2.329 -0.048 0.996 0.020
H -2.149 0.253 -0.278 0.008 0.116 0.078 2.014 0.377 -1.924 0.045
H 1.553 -2.248 2.637 0.131 -0.024 0.002 -1.371 1.681 0.136 0.110
H 1.675 -0.686 3.472 -0.005 -0.022 0.060 0.391 0.474 0.486 -0.008
H -0.885 -1.981 3.110 0.030 -0.031 -0.026 0.393 1.989 -0.052 0.024
H -0.717 -0.152 3.531 -0.053 0.088 -0.024 0.174 -0.148 0.144 0.013
H 2.196 0.423 -0.867 0.130 0.052 0.076 -3.518 0.245 -1.598 0.283
H 1.676 1.191 -3.239 -0.026 -0.119 -0.023 4.617 1.076 -3.041 0.089

Sum of the work: 3.744 eV. Energy above the relaxed shape: 3.918 eV